Dissociation curves of chloride ([Cl-]) and chloroform (ClC(Cl)Cl), Cl···H (calculated, gas phase, molecules kept rigid in the shapes that they have in contact, zero with the same shapes far apart, from a machine-learned potential, ±0.1 kcal/mol):

distance (Å)	energy (kcal/mol)
1.69	-11.5
1.89	-17.2
2.09	-18.4
2.29	-17.7
2.49	-16.1
2.79	-13.5
3.09	-11.0
3.59	-7.9
4.09	-5.8
5.09	-3.5
6.09	-2.2
8.09	-1.2